Computed forces (±0.009 eV/Å), one bond to hydrogen stretched or pressed. Atoms in the order of the SMILES, hydrogens last

molecule	bond	relaxed length (Å)	length (Å)	force on H, away from its neighbour (eV/Å)	energy above the relaxed shape (eV)
C#CCC/C(COC)=N\O	C6–H16	1.094	1.423	-4.291	0.963
CC#C[C@H]1C[C@@H]1F	C4–H11	1.080	0.950	6.716	0.385
N#Cc1ccc([C@H]2CC[C@H](Br)C2)cc1	C4–H15	1.081	0.952	6.627	0.375
O=C(O)CCC[C@H](Br)CCl	C7–H18	1.087	0.957	6.446	0.369